Computed conformers (gas phase, atoms numbered as in the SMILES, hydrogens last, machine-learned potential, ±0.1 kcal/mol):

**C=C(C)[C@H]1C(=O)NC(=O)[C@H]1C(N)=O**

conformer: shape | energy above the lowest (kcal/mol)
1: C1-C2-C4-C5 -83°; C8-C10-C11-N12 -16°; C10-C11-N12-H22 -175°; hydrogen bond N12-H···O9 2.02 Å | 0.00
2: C1-C2-C4-C5 118°; C8-C10-C11-N12 -13°; C10-C11-N12-H22 -173°; hydrogen bond N12-H···O9 2.01 Å | 0.36
3: C1-C2-C4-C5 167°; C8-C10-C11-N12 -106°; C10-C11-N12-H22 170° | 3.21
4: C1-C2-C4-C5 140°; C8-C10-C11-N12 -151°; C10-C11-N12-H22 -13° | 3.41

**C=C(C)[C@H]1C(=O)NC(=O)[C@@H]1C(N)=O**

1: C1-C2-C4-C5 133°; C8-C10-C11-N12 51°; C10-C11-N12-H22 -20°; hydrogen bond N12-H···O9 2.11 Å | 0.00
2: C1-C2-C4-C5 -9°; C8-C10-C11-N12 49°; C10-C11-N12-H22 -18°; hydrogen bond N12-H···O9 2.10 Å | 0.15
3: C1-C2-C4-C5 -94°; C8-C10-C11-N12 51°; C10-C11-N12-H22 -175°; hydrogen bond N12-H···O9 2.13 Å | 0.48